Calculated bonds broken and formed (isolated molecules, 298.15 K, bond dissociation enthalpies in kcal/mol, ±0.4 kcal/mol)

C[SiH2]C(N)=O + hydrogen ([H][H]) -> ammonia (N) + C[SiH2]C=O; broken N-C in C[SiH2]C(N)=O 92.1, H-H in hydrogen ([H][H]) 104.1; formed N-H in ammonia (N) 107.2, C-H in C[SiH2]C=O 79.8; ΔH 196.2 - 187.0 = 9.2 kcal/mol

C[SiH2]C1CC1 + hydrogen chloride (Cl) -> chlorocyclopropane (ClC1CC1) + C[SiH3]; broken C-Si in C[SiH2]C1CC1 97.0, Cl-H in hydrogen chloride (Cl) 103.0; formed C-Cl in chlorocyclopropane (ClC1CC1) 91.7, Si-H in C[SiH3] 92.7; ΔH 200.0 - 184.4 = 15.6 kcal/mol